# Calculated geometry and vibrations (gas phase, Å, at the energy minimum)

## CN[C@@](NO)(OC(=O)[C@@H]1C[C@@H](O)[C@H](Cl)[C@H]2S[C@@]21O)[P@@](C)CS, C11H20ClN2O5PS2

42
C11H20ClN2O5PS2
H 0.1309 0.0994 -3.2098
C 0.2045 -1.9042 1.3790
H -0.6290 2.7996 -1.5275
H 3.7286 -2.4620 1.8224
H -4.3266 -0.5531 -1.0865
S 3.8739 -0.5013 0.3076
H -3.5952 0.9512 1.0617
H -0.4915 -0.2060 3.9940
H 1.2722 2.0360 -2.9334
P -2.6250 1.1499 -1.1021
H -0.8432 -1.9535 1.0871
N -0.0664 2.0031 -1.2573
O -0.3386 -0.2645 -0.7341
H -3.2965 -0.7099 -2.5155
C 0.3528 -0.6875 2.3276
H -0.0785 0.1948 1.8475
C 1.2698 2.1312 -1.8453
H -2.0729 0.0669 1.0361
C -0.8199 0.8210 -1.5669
O -1.1166 1.5070 -3.7562
C -3.2978 -0.5222 -1.4449
C 0.7376 -1.0157 -1.0271
H -0.7015 2.4480 0.9151
H 1.1438 -2.9448 -0.2957
H 0.4224 -2.7962 1.9632
H 1.6516 3.1147 -1.5830
H 2.3005 -1.0458 3.2833
H 1.9464 1.3882 -1.4313
C 1.1117 -1.9357 0.1161
O 1.3623 -0.9873 -2.0559
S -1.8451 2.4098 1.6150
C 2.4572 -1.5559 0.7041
H 1.7482 0.4911 0.7050
N -0.8184 0.3536 -2.9577
C 1.8222 -0.2936 2.6672
H -1.9266 1.2575 -4.2069
C 2.3705 -0.1867 1.2842
O -0.3826 -1.0142 3.4835
C -2.5550 0.9962 0.7347
Cl 1.8243 1.2318 3.5954
O 2.8164 -2.6088 1.5555
H -2.7211 -1.3023 -0.9482

Frequencies (harmonic, cm-1): 24, 32, 47, 51, 77, 85, 95, 111, 123, 126, 144, 159, 164, 168, 184, 195, 219, 234, 243, 248, 258, 278, 294, 312, 315, 324, 325, 343, 353, 367, 374, 377, 385, 416, 435, 446, 477, 488, 519, 558, 602, 646, 676, 691, 714, 717, 738, 755, 780, 798, 800, 823, 854, 871, 887, 894, 908, 922, 943, 972, 993, 1013, 1029, 1053, 1063, 1083, 1118, 1122, 1152, 1159, 1165, 1168, 1182, 1187, 1217, 1220, 1230, 1241, 1257, 1269, 1284, 1311, 1322, 1338, 1355, 1366, 1372, 1397, 1422, 1434, 1444, 1463, 1469, 1473, 1475, 1487, 1504, 1510, 1540, 1784, 2661, 3031, 3037, 3049, 3053, 3077, 3086, 3101, 3110, 3114, 3122, 3130, 3145, 3146, 3160, 3505, 3537, 3805, 3806, 3828
Zero-point energy: 203.8 kcal/mol
Entropy at 298.15 K (vibrations below 60 cm^-1 counted as 60): 698.2 J/(mol K)
Rotational constants (GHz): 0.287, 0.179, 0.145

## CN[C@@](NO)(SC)[P@@](C)c1nnno1, C5H12N5O2PS

26
C5H12N5O2PS
C -0.6140 2.3259 -0.5802
N -1.4331 -0.3784 0.6459
H -2.1156 -2.4662 -0.8734
H -2.7777 -1.1152 2.0464
H -1.7021 2.2694 -0.5857
H -0.3221 3.1310 -1.2532
O 2.6849 0.3743 -1.7816
O 0.8126 0.8195 1.8669
H 0.9578 -1.1172 1.7441
S 0.2602 -2.1155 -0.6095
H -0.2522 2.5427 0.4197
H -1.5733 0.5750 0.9561
N 2.3936 1.9893 -0.3425
N 3.9539 0.8895 -1.3919
C -1.7455 -1.2835 1.7498
H -1.1155 -3.2943 -2.0918
C 1.8134 1.0915 -1.0893
H 1.5146 1.4060 1.5537
H -1.1071 -1.1369 2.6259
P 0.0235 0.7562 -1.2896
N 3.7417 1.8064 -0.5754
C -1.2606 -2.3709 -1.5356
H -1.6436 -2.3145 1.4179
N 1.0172 -0.3532 1.0768
C -0.0917 -0.4801 0.1287
H -1.4193 -1.5508 -2.2323

Frequencies (harmonic, cm-1): 54, 58, 86, 108, 127, 143, 167, 170, 182, 189, 193, 210, 224, 255, 288, 293, 336, 346, 360, 422, 456, 488, 536, 670, 685, 694, 703, 717, 739, 740, 822, 877, 901, 916, 965, 983, 990, 1019, 1035, 1047, 1058, 1133, 1159, 1163, 1212, 1281, 1323, 1359, 1395, 1430, 1451, 1466, 1467, 1479, 1484, 1488, 1494, 1499, 1508, 1536, 3012, 3049, 3051, 3100, 3129, 3141, 3144, 3156, 3167, 3476, 3529, 3710
Zero-point energy: 123.3 kcal/mol
Entropy at 298.15 K (vibrations below 60 cm^-1 counted as 60): 529.5 J/(mol K)
Rotational constants (GHz): 0.886, 0.438, 0.394

## CN[C@@H](NO)Oc1cnnc(Cl)c1, C6H9ClN4O2

22
C6H9ClN4O2
C 0.2802 1.4767 -0.2641
Cl 3.4255 1.1043 -2.5983
N 0.1303 -1.2624 0.7855
H -2.8882 -0.2586 0.0995
H 1.3478 -0.1770 -1.1759
H 0.0309 -1.1103 1.7812
H -0.4057 3.3814 0.4836
H -0.8560 -0.7396 -0.9545
C 1.2553 0.8862 -1.0358
N 2.1941 3.0756 -1.4637
N -2.2394 -0.9134 0.5249
C -0.9039 -0.5471 0.1227
O -2.3651 -0.6765 1.9308
O -0.7386 0.8538 0.3594
C 2.1761 1.7685 -1.6075
H -0.7865 -3.2011 0.7006
C 0.3322 2.8743 -0.1220
N 1.2459 3.6331 -0.6943
H 0.9628 -3.1555 1.0073
H 0.3405 -2.8074 -0.6009
C 0.1474 -2.6845 0.4651
H -2.6857 -1.5204 2.2564

Frequencies (harmonic, cm-1): 44, 56, 72, 99, 148, 183, 191, 219, 260, 285, 293, 362, 377, 416, 441, 461, 576, 602, 614, 691, 743, 754, 792, 869, 874, 927, 954, 987, 1006, 1022, 1069, 1078, 1114, 1145, 1162, 1172, 1233, 1274, 1314, 1359, 1381, 1388, 1409, 1434, 1463, 1486, 1500, 1514, 1534, 1585, 1619, 3017, 3031, 3087, 3137, 3201, 3252, 3490, 3542, 3828
Zero-point energy: 104.6 kcal/mol
Entropy at 298.15 K (vibrations below 60 cm^-1 counted as 60): 471.5 J/(mol K)
Rotational constants (GHz): 1.255, 0.383, 0.305

## CN[C@@H](NO)[Si](C)(C)c1cc(C)cc(NC(=O)C2CCCC2)c1, C17H29N3O2Si

52
C17H29N3O2Si
O -1.8103 -1.5909 1.6812
C -0.7409 6.2411 -0.2838
C -1.4814 -2.8456 -2.4915
H -1.8430 -5.1963 3.3775
H -0.8009 -2.5247 -3.2811
C 0.9237 0.5682 -0.3605
H 3.7184 -2.1416 2.0007
H 1.0329 -5.0490 -0.2491
H -0.1288 3.8718 -2.1283
H 2.2587 5.1621 -1.3007
H 1.0320 7.4867 -0.6558
H -0.6578 4.3697 0.7716
C -2.3203 -4.6427 2.5717
N 0.5517 1.8283 -0.8598
H -2.2009 -2.0473 -2.3064
H -1.2282 6.6309 -1.1805
H 1.2262 6.2499 0.5903
C 0.1967 -0.5348 -0.8220
C 0.5004 -1.8293 -0.4012
H -1.2042 6.7130 0.5812
H -0.1832 1.8166 -1.5453
C -1.8624 -3.5963 0.4213
H 4.2699 -0.4911 1.6958
C 0.4895 -4.8014 -1.1603
C 1.0187 3.0672 -0.5073
H -2.0353 -3.7110 -2.8592
N -2.5697 -2.3248 0.7042
C 2.2889 -0.9087 0.9735
C 0.2887 4.2124 -1.1793
C 1.9675 0.3803 0.5425
H -3.0798 -5.2865 2.1268
H 2.5240 1.2331 0.8955
Si -0.5601 -3.2810 -0.9287
H -0.1369 -5.6600 -1.4064
H 1.8326 -2.9897 0.8367
C 0.7640 6.4700 -0.3731
H -0.6137 -0.3695 -1.5249
C 3.4067 -1.0998 1.9602
H -0.6089 -3.7372 1.9839
C 1.2104 5.4315 -1.4030
H -1.8255 4.3419 -0.5465
H 1.2101 -4.6602 -1.9668
N -1.3260 -4.3123 1.5590
H -2.8163 -3.7686 3.0080
C -0.8486 4.7166 -0.2453
H 1.0523 5.8194 -2.4099
H -1.3808 -0.9085 1.1569
H -3.4238 -2.5255 1.2126
H 3.0908 -0.8034 2.9609
C 1.5623 -1.9957 0.4983
H -2.6328 -4.2279 -0.0418
O 1.9034 3.2504 0.3079

Frequencies (harmonic, cm-1): 8, 12, 22, 26, 26, 34, 43, 62, 71, 100, 118, 127, 141, 154, 158, 169, 181, 187, 198, 206, 213, 229, 244, 257, 270, 282, 298, 307, 316, 330, 360, 373, 415, 442, 521, 532, 535, 554, 573, 583, 654, 657, 669, 696, 699, 702, 713, 754, 758, 786, 801, 828, 836, 838, 861, 869, 880, 886, 892, 895, 927, 934, 935, 956, 980, 990, 1002, 1014, 1020, 1033, 1038, 1054, 1064, 1068, 1099, 1124, 1158, 1160, 1170, 1182, 1191, 1200, 1216, 1240, 1267, 1272, 1272, 1284, 1292, 1304, 1320, 1323, 1327, 1342, 1348, 1352, 1358, 1366, 1394, 1416, 1428, 1452, 1456, 1461, 1465, 1468, 1476, 1485, 1492, 1495, 1496, 1497, 1503, 1512, 1515, 1515, 1535, 1568, 1630, 1641, 1752, 2990, 2994, 3028, 3032, 3037, 3040, 3044, 3050, 3054, 3060, 3073, 3102, 3107, 3108, 3110, 3113, 3113, 3118, 3120, 3124, 3126, 3128, 3142, 3154, 3238, 3486, 3519, 3630, 3794
Zero-point energy: 279.9 kcal/mol
Entropy at 298.15 K (vibrations below 60 cm^-1 counted as 60): 743.1 J/(mol K)
Rotational constants (GHz): 0.422, 0.104, 0.098

## CN[C@@H](NOC(C)C)S[C@@H]1CN[C@H]2[C@H]1[C@@H](O)[C@@]2(C)Cl, C12H24ClN3O2S

43
C12H24ClN3O2S
H 2.9281 0.0452 -2.4795
H 1.9776 3.9955 0.6581
O 2.4661 0.8813 -0.3090
Cl -1.7836 0.6823 2.8743
H 2.1054 3.3380 -0.9810
H -3.2828 -1.3896 0.2297
C -3.2196 -1.5959 2.9296
C 1.3872 -0.7935 -1.5010
H -2.4084 1.4463 -1.8918
H -2.9509 1.4908 0.2870
N -3.3219 0.6487 -0.1420
C -1.3800 -0.4640 -1.3357
H 1.4549 -0.9458 -4.2455
C 2.2303 -1.4706 -3.6815
H 1.8686 0.6235 2.3397
C 2.3884 3.1848 0.0586
C -1.3157 -0.5467 0.1656
S 0.0544 0.3104 -2.1207
O 0.1519 -1.5548 1.9495
H 3.4750 3.2150 0.1360
C -2.6659 0.4729 -1.4778
H 0.7353 -0.9908 1.4174
H -3.5481 -2.4952 2.4074
C -2.3219 -0.7936 2.0269
C 1.8666 1.8566 0.5577
H -1.4209 -2.5410 1.0982
H -4.0960 -1.0182 3.2176
H -3.3715 -0.0078 -2.1523
H -1.5755 -1.4274 -1.8084
C -1.0862 -1.5242 1.3261
H 3.1469 -1.4889 -4.2658
H 3.3033 1.6468 2.1418
H 0.7851 1.8061 0.4168
H 1.7566 2.3495 2.6429
H -2.6826 -1.8912 3.8294
C -2.7609 -0.4881 0.5708
H 1.9069 -2.5011 -3.5338
H -0.8827 0.3947 0.5139
H 2.5860 -1.0102 0.0651
C 2.2226 1.5972 2.0068
N 1.8135 -0.3838 -0.1627
H 0.9507 -1.7902 -1.3931
N 2.5137 -0.8731 -2.3855

Frequencies (harmonic, cm-1): 25, 31, 52, 61, 73, 89, 107, 130, 135, 171, 178, 180, 191, 201, 208, 213, 230, 256, 261, 265, 284, 309, 342, 358, 370, 419, 440, 464, 488, 506, 546, 564, 588, 605, 620, 645, 682, 726, 771, 792, 797, 847, 878, 887, 894, 933, 935, 952, 960, 965, 1000, 1002, 1039, 1072, 1087, 1095, 1112, 1116, 1139, 1154, 1157, 1167, 1170, 1182, 1183, 1185, 1208, 1222, 1230, 1244, 1259, 1268, 1290, 1291, 1316, 1338, 1339, 1361, 1365, 1374, 1384, 1413, 1416, 1419, 1452, 1458, 1460, 1463, 1468, 1488, 1490, 1491, 1492, 1496, 1499, 1500, 1502, 1516, 1530, 3008, 3015, 3026, 3039, 3040, 3044, 3044, 3047, 3054, 3061, 3070, 3085, 3117, 3119, 3122, 3126, 3130, 3131, 3132, 3133, 3421, 3486, 3541, 3616
Zero-point energy: 231.8 kcal/mol
Entropy at 298.15 K (vibrations below 60 cm^-1 counted as 60): 632.5 J/(mol K)
Rotational constants (GHz): 0.419, 0.237, 0.196

## CN[C@@H](NS(=O)(=O)[C@@H]1N[C@@H](C#N)SC[C@]1(Cl)C(N)=O)[C@@H](C)O, C10H18ClN5O4S2

40
C10H18ClN5O4S2
N 1.0913 -1.4403 0.0334
O 1.5049 3.5128 -1.1610
S -0.2797 -3.7533 -0.5829
H 1.8815 1.2130 0.1985
O -0.9613 0.9129 1.9241
H -4.0270 -0.8406 0.5270
C 1.4338 1.0278 -2.7616
H 2.3710 1.0647 -2.2087
C 0.0433 1.5960 -0.7746
H 0.6504 -0.9008 -0.7202
C -2.0674 -1.2642 0.5910
C 0.1473 3.0937 -1.1078
S 0.3943 0.5242 1.6931
H 1.7790 3.6979 -0.2589
H 1.7511 -2.8139 -1.3547
C -0.9817 -1.9334 1.4381
C -0.6475 3.9308 -0.1267
H 1.5178 0.2466 -3.5142
H -0.2424 3.2367 -2.1173
N -3.3298 -1.3277 1.0614
O -1.7818 -0.8090 -0.5023
C 2.1487 -3.5102 0.5779
H -3.4898 -1.4715 2.0417
C 1.2775 -2.8059 -0.3746
H -0.9752 1.3872 -0.4566
N 0.3410 0.6768 -1.8609
Cl -1.4011 -1.9092 3.1893
H 1.3132 1.9897 -3.2644
N 0.8972 1.3418 0.3868
H -0.5097 0.4782 -2.3671
C 0.4079 -1.2707 1.2935
H 1.0292 -1.6947 2.0858
H -0.5303 4.9868 -0.3621
H -0.3011 3.7510 0.8921
H -1.7063 3.6779 -0.1669
C -0.8771 -3.4313 1.0861
N 2.7921 -4.0642 1.3632
H -0.2098 -3.9071 1.8059
O 1.4050 0.6950 2.6825
H -1.8587 -3.8936 1.1718

Frequencies (harmonic, cm-1): 39, 44, 51, 71, 75, 86, 95, 113, 128, 138, 148, 152, 175, 200, 217, 224, 231, 241, 247, 274, 281, 284, 310, 324, 328, 339, 358, 387, 396, 428, 443, 446, 465, 495, 504, 518, 533, 548, 571, 595, 616, 653, 668, 721, 727, 746, 759, 775, 822, 866, 873, 895, 920, 929, 938, 969, 988, 1037, 1054, 1076, 1092, 1097, 1104, 1124, 1147, 1172, 1177, 1178, 1189, 1198, 1244, 1252, 1278, 1287, 1302, 1331, 1334, 1349, 1364, 1382, 1404, 1411, 1414, 1430, 1468, 1470, 1471, 1486, 1499, 1502, 1505, 1528, 1615, 1622, 1754, 2287, 3025, 3039, 3055, 3060, 3063, 3096, 3100, 3118, 3125, 3127, 3127, 3133, 3281, 3563, 3580, 3592, 3722, 3819
Zero-point energy: 195.3 kcal/mol
Entropy at 298.15 K (vibrations below 60 cm^-1 counted as 60): 670.7 J/(mol K)
Rotational constants (GHz): 0.338, 0.191, 0.168